# Calculated geometry (isolated molecules, Å, at the energy minimum)

## CS(=O)(=O)[C@@H]1CSC[C@H]1OCc1ccccc1, C12H16O3S2

Rotational constants (GHz): 0.698, 0.242, 0.205

33
CS(=O)(=O)[C@@H]1CSC[C@H]1OCc1ccccc1 C12H16O3S2
H -1.5890 -2.3164 0.6141
C 0.0966 0.6016 -1.5638
H 2.9498 3.4546 0.7731
C 2.8503 2.5737 0.1549
H 4.9438 2.1081 0.2014
C 0.6978 -0.9974 1.2758
O -4.2903 -1.2482 1.0884
S 0.0657 -1.2670 2.9594
C 3.9703 1.8172 -0.1662
O -0.3167 -0.6058 -0.9212
S -3.2408 -0.6636 0.3041
H -2.2452 -2.0054 2.9178
H 4.7084 0.0983 -1.2221
C -0.4870 -0.4666 0.4753
H -2.4809 -1.0061 -1.8930
C 2.5858 0.3094 -1.4358
C 1.4545 1.0597 -1.1110
H -0.6490 1.3806 -1.3814
C -3.3459 -1.3314 -1.3246
H 0.7224 2.7808 -0.0637
H -0.6716 0.5806 0.7319
H 0.1044 0.3634 -2.6262
H 1.0404 -1.9335 0.8374
H 1.5217 -0.2893 1.3033
H 2.4769 -0.5776 -2.0465
H -4.2697 -0.9354 -1.7405
H -2.1249 -0.2452 2.7911
C -1.6935 -1.1896 2.4635
H -3.3945 -2.4145 -1.2575
C -1.6857 -1.2800 0.9449
C 3.8371 0.6843 -0.9663
O -3.1378 0.7661 0.2012
C 1.5964 2.1944 -0.3179

## CS(=O)(=O)[C@@H]1CSCC[C@@H]1S(=O)(=O)Nc1ccccc1, C12H17NO4S3

Rotational constants (GHz): 0.396, 0.216, 0.206

37
CS(=O)(=O)[C@@H]1CSCC[C@@H]1S(=O)(=O)Nc1ccccc1 C12H17NO4S3
H -0.5233 -0.0005 1.0212
O 1.5008 -1.2905 1.9061
H 0.2817 -2.4281 -1.9475
O 2.4718 -1.0911 -1.0366
C -0.4293 4.2569 1.3290
C 0.7076 3.0245 -0.4158
C -0.0054 3.3185 2.2637
H 1.4016 -4.0456 1.2395
C 0.7554 2.2268 1.8655
O -0.5780 -2.5156 2.4302
C -1.7861 -1.9287 -2.2582
C -0.0705 4.1017 -0.0048
H 1.6426 -3.0452 -0.2252
H 1.0062 2.9195 -1.4472
H 0.0641 -3.8917 0.0586
C -0.5944 -0.8944 0.3909
N 1.9144 0.9579 0.1741
S -2.4292 -2.6783 -0.7485
H -1.0264 5.1023 1.6383
H -2.4172 -1.5594 1.3287
H 0.0201 -1.0968 -3.0627
H -0.6571 0.3927 -1.2685
H -2.6427 -0.4180 -0.0046
O 1.6526 0.8711 -2.3081
C -0.0937 -0.5114 -1.0139
S 0.3501 -2.0303 1.4505
H -1.9110 -2.6682 -3.0471
C 1.1119 2.0781 0.5242
C -2.0725 -1.2853 0.3355
C 0.9224 -3.3991 0.5063
C -0.3215 -1.5400 -2.1258
H -0.2714 3.4289 3.3052
S 1.6155 0.0460 -1.1457
H 2.1161 0.3354 0.9540
H -2.3980 -1.0606 -2.5115
H 1.0769 1.4870 2.5879
H -0.3844 4.8314 -0.7376

## CS(=O)(=O)[C@@H]1Cc2c(S(N)(=O)=O)cn(CCn3ccnc3)c2S1, C12H16N4O4S3

Rotational constants (GHz): 0.296, 0.183, 0.145

39
CS(=O)(=O)[C@@H]1Cc2c(S(N)(=O)=O)cn(CCn3ccnc3)c2S1 C12H16N4O4S3
H 3.9810 -1.3406 -1.7298
H 1.5266 2.3603 1.7250
C -0.3985 -0.2551 1.6194
C 0.8298 0.3167 1.4763
N -0.4563 -1.4409 0.9371
H 2.4549 -0.7203 -2.1617
N -1.4067 -1.4375 -1.7969
H -1.2588 3.7201 -0.5207
O -0.0276 4.4489 1.9256
H -1.6040 2.0300 -0.0574
C 0.0087 -2.1215 -3.3186
C 0.7594 -1.6163 0.3118
S -0.9917 3.4040 1.7452
C -1.6731 -2.1193 0.5494
C -2.3131 -1.4498 -0.6697
N 0.3494 -0.8235 -3.0108
H 0.5431 -2.6822 -4.0648
O 4.2038 -0.6670 0.6879
S -1.5592 0.5906 2.6151
N 3.0472 -1.1011 -1.4275
S 3.1086 -0.1741 -0.0833
H -2.5729 -0.4194 -0.4297
C -0.5143 -0.4551 -2.0930
C -1.0640 -2.5225 -2.5730
O -2.3630 3.6188 2.0988
C 1.0313 1.5601 2.2750
C -0.3905 2.0029 2.7030
O 3.0362 1.2263 -0.3782
H 1.6318 1.3616 3.1639
H -1.4286 -3.1565 0.3265
C -0.9220 2.8670 0.0646
C 1.5720 -0.5526 0.6291
H 0.9280 -2.4373 -0.3635
H -2.3717 -2.1047 1.3855
H -1.6202 -3.4423 -2.5416
H -3.2264 -1.9755 -0.9455
H 0.1017 2.6062 -0.1950
H -0.4162 2.4013 3.7168
H -0.5349 0.5002 -1.5951

## CS(=O)(=O)[C@@H]1Cc2ccccc2[C@@H](Cl)C1, C11H13ClO2S

Rotational constants (GHz): 0.851, 0.330, 0.263

28
CS(=O)(=O)[C@@H]1Cc2ccccc2[C@@H](Cl)C1 C11H13ClO2S
C 0.1001 3.0787 -2.4993
H -1.5920 -1.7985 -1.2781
H 1.3713 1.1659 1.2343
C 0.3692 -0.7282 1.2008
C -0.3357 -0.0620 -1.4861
C 0.2253 1.0286 -0.5872
H -0.6399 3.5566 -1.8637
C -1.3295 -2.4456 1.2987
Cl -2.8359 -0.0235 -0.4215
C -1.2876 -0.9360 -0.6913
C 0.8429 -1.1698 2.4389
H -2.1854 -2.9320 0.8483
H 0.7007 3.8290 -3.0084
H -0.8574 0.3422 -2.3520
H 0.4909 -0.6770 -1.8484
O 1.8022 3.1035 -0.5464
H 2.0058 0.0292 0.0588
C -0.7294 -1.3748 0.6315
H 0.6257 -2.5567 4.0551
C 0.2443 -2.2321 3.0975
O 2.1086 1.4322 -2.3590
H -0.3610 2.4142 -3.2235
H 1.6919 -0.6674 2.8843
S 1.2426 2.1821 -1.4931
C -0.8488 -2.8778 2.5231
H -1.3194 -3.7089 3.0283
C 1.0827 0.4074 0.5090
H -0.5821 1.6211 -0.1506